Geometry, computed (gas phase, Å, at the energy minimum)

COC(=O)c1nnno1, C3H3N3O3:

Rotational constants (GHz): 5.041, 1.088, 0.900

12
COC(=O)c1nnno1 C3H3N3O3
C 1.2569 0.1822 -1.9736
C -0.7301 -0.1627 1.0611
C 0.2909 0.3936 0.1232
O 0.3056 -0.2948 -1.0061
N -1.9024 -0.3323 2.8543
H 1.1560 -0.4830 -2.8214
O -0.8842 0.4270 2.2348
O 0.9779 1.3367 0.4005
N -1.5150 -1.1768 0.8820
H 2.2602 0.1397 -1.5603
N -2.2361 -1.2353 2.0557
H 1.0205 1.2056 -2.2502

COC(=O)c1nnoc1[C@H](N)/C=C\OC(F)(F)F, C8H8F3N3O4:

Rotational constants (GHz): 0.835, 0.181, 0.167

26
COC(=O)c1nnoc1[C@H](N)/C=C\OC(F)(F)F C8H8F3N3O4
F 1.0118 1.9567 4.4709
N 3.0306 -1.2184 -1.0259
H -1.3816 0.0487 -4.6672
F -0.9083 1.1561 4.9867
C 1.0450 -0.5691 -1.5798
F 0.8706 -0.0012 5.3592
H 0.2302 -1.4830 1.6106
O 2.1443 -1.3582 0.1264
H -0.0397 0.8621 -5.5218
C -0.0007 -0.0303 -2.4517
O 0.2272 0.2260 3.3154
C -0.1633 -0.9759 0.7316
H -0.9139 1.6958 -4.2056
C 0.2976 0.8326 4.5181
H -1.9472 -1.9199 0.9323
H -1.0030 1.0438 0.3375
H -0.6699 1.9676 2.5722
O 0.4385 0.2099 -3.6802
O -1.1357 0.1740 -2.0773
C -0.3697 0.9660 2.3055
H -1.7159 -1.2653 -0.5482
C -0.5394 0.4358 1.1015
C -0.5498 0.7410 -4.5743
N 2.3521 -0.7688 -1.9669
C 0.9532 -0.9507 -0.2708
N -1.2631 -1.7753 0.2016

COC(=O)c1nnon1, C3H3N3O3:

Rotational constants (GHz): 4.832, 1.088, 0.893

12
COC(=O)c1nnon1 C3H3N3O3
H 1.0337 -1.5892 -1.9808
C 0.8923 -0.5172 -2.0837
O -1.2237 0.8191 3.0695
O 0.6934 0.0776 -0.7909
N 0.3537 1.2523 1.6763
O -1.1514 -1.1959 -0.5471
C -0.5052 0.2933 1.1783
H 1.7812 -0.0445 -2.4813
C -0.3776 -0.3720 -0.1470
N -0.0645 1.5768 2.8086
N -1.4634 0.0250 2.0156
H 0.0314 -0.3252 -2.7175

COC(=O)c1nnsc1[Si](C)(C)C/C=N/[C@]12CCCC[C@H]1CCC2, C17H27N3O2SSi:

Rotational constants (GHz): 0.379, 0.118, 0.106

51
COC(=O)c1nnsc1[Si](C)(C)C/C=N/[C@]12CCCC[C@H]1CCC2 C17H27N3O2SSi
H -2.7217 0.4095 4.0117
H 1.3213 1.3905 -3.6580
C 2.1518 -0.4292 -2.8730
H -1.2235 0.4733 4.9557
H 1.0626 0.4610 -1.2537
N -0.5948 3.6777 0.6052
H 2.4663 4.8542 5.3899
H 0.7181 -2.0732 3.0429
C -0.7875 -0.3689 -3.2898
H -1.9587 -1.0848 4.5550
H -0.2466 0.2914 -5.2575
C 1.1994 -0.5346 -1.6869
C 0.8303 2.6594 3.7389
C 0.8738 -1.0186 2.8056
H 0.4175 -1.2733 -4.8385
H 2.4124 -1.4257 -3.2393
H -2.2503 -3.2829 -2.8316
H -2.8090 -1.0257 -2.9695
H -0.2777 -2.2862 0.2276
H 2.8950 3.1227 5.2821
C -1.4834 -2.7046 -3.3440
C 2.0836 3.8457 5.2908
H -1.1057 0.6369 -3.0057
S -1.1787 2.1085 0.4421
H 1.4016 3.6087 6.1029
Si -0.7697 -0.1676 2.6172
H -0.2162 -3.2152 -1.6098
O 1.3887 3.8267 4.0378
C -0.2189 -2.5488 -2.4710
C -0.5356 1.5729 1.9097
N -1.0993 -0.7777 -0.9340
H 1.4469 -0.9669 1.8785
O 0.8893 1.6771 4.4451
H 0.6752 -2.7820 -3.0485
H -2.3136 -1.1362 -4.6573
H -2.1061 -2.0509 1.8483
N 0.0678 3.8154 1.6958
H 3.0829 0.0367 -2.5474
C -0.9928 -1.4602 0.1305
C -1.7610 -0.0764 4.1866
C -1.9765 -1.2680 -3.6289
H -2.6750 -0.5645 1.0706
C 0.1173 2.6735 2.4436
H 2.2072 0.4483 -4.8471
H 1.4588 -0.5654 3.6020
H -1.2493 -3.2357 -4.2657
C -1.7851 -1.1321 1.3486
C -0.1860 -1.0675 -2.0595
C 1.5185 0.3715 -4.0047
C 0.2098 -0.2737 -4.4424
H 1.6263 -1.1649 -0.9009

COC(=O)c1nnsc1[Si](C)(C)C/C=N/[C@]12CCCC[C@@H]1CCC2, C17H27N3O2SSi:

Rotational constants (GHz): 0.278, 0.168, 0.165

51
COC(=O)c1nnsc1[Si](C)(C)C/C=N/[C@]12CCCC[C@@H]1CCC2 C17H27N3O2SSi
H 0.0847 1.2078 -5.2338
H 1.9688 -2.8988 1.5327
H -1.4121 -3.1127 -0.2775
H -3.5405 0.2052 2.7026
H 0.3027 -4.5907 0.7521
C -1.8071 -1.9845 1.5019
O 2.4667 1.9523 1.5813
C -1.4161 -3.2714 0.8021
H 1.0591 -0.1596 -4.7040
C -1.4754 0.3054 1.9984
C -0.9368 0.5406 -2.2589
C 1.8292 2.7902 2.5535
H -3.3991 0.8465 1.0815
C -1.0832 0.3888 -0.7800
C -2.9945 0.1017 1.7661
H 1.4781 3.7419 -2.9547
H -3.2984 -1.2980 0.1121
C 1.0156 -2.5833 1.1055
C -0.0233 -3.6928 1.2795
H 1.3180 -0.4957 1.5896
H -0.0855 -3.9568 2.3405
H 2.4697 2.7529 3.4263
C 0.9306 0.9193 -4.6069
S 3.1216 -0.3842 -2.4816
H -1.7678 -2.1663 2.5845
C 1.8260 1.8694 0.4205
H -1.1192 1.2898 1.6946
N 3.5818 0.2311 -0.1531
C -0.8006 -0.8449 1.2465
O 0.8006 2.4601 0.1646
H -1.2393 0.1926 3.0581
N 4.0367 -0.5370 -1.0722
H -2.1421 -4.0584 1.0189
H -0.1700 3.6329 -3.5671
H 0.4974 -1.4112 2.8448
H 0.8385 2.4069 2.7853
C 0.5721 -1.2740 1.7613
C -3.1466 -1.3287 1.1924
H 1.7445 3.8064 2.1779
H 1.8201 1.4058 -5.0098
C 2.4911 0.9614 -0.5375
C 0.5011 3.2905 -2.7767
H -3.9877 -1.8663 1.6282
N -0.6850 -0.6692 -0.2049
H -0.8967 -0.4546 -2.7071
H 0.1314 3.6433 -1.8181
H -1.7984 1.0694 -2.6769
H -1.5182 1.2355 -0.2460
C 2.0632 0.7602 -1.8377
Si 0.6127 1.4370 -2.8410
H 1.1814 -2.4057 0.0421

COC(=O)c1nnsc1[Si](C)(C)C/C=N\[C@]12CCCC[C@H]1CCC2, C17H27N3O2SSi:

Rotational constants (GHz): 0.274, 0.167, 0.156

51
COC(=O)c1nnsc1[Si](C)(C)C/C=N\[C@]12CCCC[C@H]1CCC2 C17H27N3O2SSi
N 2.2021 -0.4106 -0.0845
H 0.5850 -1.9511 3.5594
H -5.2240 -0.0776 1.1456
C 2.3774 -0.0167 2.9380
H 3.0791 -1.7178 1.8481
C 0.9565 -2.5280 0.4762
H 1.8270 1.4644 -4.4000
H -0.0986 -1.0412 -1.5698
H 2.0421 2.4070 -2.9279
H 1.0648 -4.2638 1.7917
C -2.7365 0.8223 -0.6479
H 2.8674 -0.2491 3.8864
O -3.7042 0.8970 0.2569
H 0.1122 -2.5899 -0.2092
H -3.9132 -1.1458 0.5650
C 1.3147 -1.0853 0.8666
H 2.6965 0.2713 -1.8843
H 1.3593 1.7372 3.6691
H 1.8222 -2.9674 -0.0231
O -2.5399 -0.1370 -1.3611
C 0.3777 1.0585 1.8670
C 1.3037 2.0663 -3.6545
N -1.2861 4.0416 0.0313
C -0.8044 2.1789 -1.5366
H -5.0489 -0.4351 -0.5962
H 0.9026 2.9436 -4.1648
C -1.3382 0.6674 -4.1705
H 0.9654 -1.0940 -2.9727
H -0.3994 -3.3290 1.9813
Si -0.0677 1.0654 -2.8754
C 1.9045 -0.2061 -1.3037
C -1.8890 2.0334 -0.6894
C 1.1079 0.7954 3.1795
H 3.0749 0.5908 2.3566
H 0.4382 0.2602 3.8586
H -1.7872 1.5826 -4.5587
C -4.5251 -0.2756 0.3424
H -2.1265 0.0316 -3.7756
C 1.3416 -2.3922 2.9102
H -0.8562 0.1547 -5.0053
H -0.4813 -0.0861 0.2373
H -0.6011 -0.8509 1.8054
C 0.0598 -0.2571 1.1652
C 0.6655 -0.4888 -2.1076
S -0.1506 3.6881 -1.1653
H 2.0003 -2.9795 3.5486
H -0.5434 1.6159 2.0475
N -2.1231 3.0790 0.1591
H 1.0062 1.6754 1.2183
C 2.1171 -1.3042 2.1644
C 0.6732 -3.2482 1.8082